Reaction energies, computed (isolated molecules, 298.15 K, ±1.1 kcal/mol)

| reaction | ΔH (kcal/mol) | ΔG (kcal/mol) | log10 K |
| --- | --- | --- | --- |
| CNC(=O)c1c(Cl)cccc1CC(=O)c1cc(N)ncn1 + ClCl → CNC(=O)c1c(Cl)cc(Cl)cc1CC(=O)c1cc(N)ncn1 + Cl | -28.7 | -28.2 | 20.7 |
| CNC(=O)c1c(Cl)cccc1CC(=O)c1cc(N)ncn1 + ClCl → CNC(=O)c1c(Cl)cccc1C(Cl)C(=O)c1cc(N)ncn1 + Cl | -25.8 | -24.2 | 17.7 |
| CNC(=O)c1c(Cl)cccc1CC(=O)c1cc(N)ncn1 + NO → CNC(=O)c1c(Cl)cccc1CC(=NO)c1cc(N)ncn1 + O | -10.5 | -8.4 | 6.1 |
| CNC(=O)c1c(Cl)cccc1CC(=O)c1cc(N)ncn1 + CN → CN=C(Cc1cccc(Cl)c1C(=O)NC)c1cc(N)ncn1 + O | -2.8 | -0.8 | 0.6 |
| CNC(=O)n1nc(F)c(CC(OC(=O)n2cnnc2)OC(C)C)n1 + C → CC(C)OCOC(=O)n1cnnc1 + CCc1nn(C(=O)NC)nc1F | 10.6 | 5.9 | -4.3 |
| CNC(=O)n1nc(F)c(CC(OC(=O)n2cnnc2)OC(C)C)n1 + O[N+](=O)[O-] → CNC(=O)n1nc(F)c(CC(OC(=O)n2cnnc2[N+](=O)[O-])OC(C)C)n1 + O | -13.3 | -11.6 | 8.5 |
| CNC(=O)n1nc(F)c(CC(OC(=O)n2cnnc2)OC(C)C)n1 + ClCl → CNC(=O)n1nc(F)c(CC(OC(=O)n2cnnc2Cl)OC(C)C)n1 + Cl | -20.8 | -20.1 | 14.7 |
| CNC(=O)n1nc(F)c(CC(OC(=O)n2cnnc2)OC(C)C)n1 + O → CNC(=O)n1nc(F)c(CC(O)OC(C)C)n1 + O=C(O)n1cnnc1 | 3.4 | 0.7 | -0.5 |
| CNC(Br)(SC)c1nsnc1C(=O)OCC=NO + N → CNC(N)(SC)c1nsnc1C(=O)OCC=NO + Br | 3.0 | 3.4 | -2.5 |
| CNC(Br)(SC)c1nsnc1C(=O)OCC=NO + C → CC=NO + CNC(Br)(SC)c1nsnc1C(=O)OC | 2.1 | -1.0 | 0.7 |
| CNC(Br)(SC)c1nsnc1C(=O)OCC=NO + O → CNC(Br)(SC)c1nsnc1C(=O)O + OCC=NO | 4.0 | 1.6 | -1.1 |
| CNC(Br)(SC)c1nsnc1C(=O)OCC=NO + [H][H] → CNC(Br)(SC)c1nsnc1C(=O)OCCNO | -13.7 | -5.3 | 3.9 |